Bond strengths, computed (gas phase, 298.15 K, ±0.02 eV)

OB(O)N1CCCNC1

bond: radicals formed; bond dissociation enthalpy (eV)
- B-O: [OH] + O[B]N1CCCNC1; 6.221
- B-N: O[B]O + C1C[N]CNC1; 5.188
- O-H: [O]B(O)N1CCCNC1 + [H]; 4.955
- C-H: OB(O)N1[CH]CCNC1 + [H]; 4.063
- C-H: OB(O)N1C[CH]CNC1 + [H]; 4.372
- C-H: OB(O)N1CC[CH]NC1 + [H]; 4.061
- N-H: OB(O)N1CCC[N]C1 + [H]; 4.202
- C-H: OB(O)N1[CH]NCCC1 + [H]; 3.916

ClC1CCc2ncoc21

- C-Cl: [Cl] + [CH]1CCc2ncoc21; 3.012
- C-H: Cl[C]1CCc2ncoc21 + [H]; 3.727
- C-H: ClC1[CH]Cc2ncoc21 + [H]; 4.230
- C-H: ClC1C[CH]c2ncoc21 + [H]; 3.899
- C-H: ClC1CCc2n[c]oc21 + [H]; 5.148

C1=CC(C2CC2)CO1

- C-C: [CH]1C=COC1 + [CH]1CC1; 3.520
- C-H: [C]1=CC(C2CC2)CO1 + [H]; 5.025
- C-H: [C]1=COCC1C1CC1 + [H]; 5.134
- C-H: C1=C[C](C2CC2)CO1 + [H]; 3.516
- C-H: C1=CC([C]2CC2)CO1 + [H]; 4.602
- C-H: [CH]1CC1C1C=COC1 + [H]; 4.721
- C-H: [CH]1OC=CC1C1CC1 + [H]; 4.080

CNCS(C)(=O)=O

- C-N: [CH3] + CS(=O)(=O)C[NH]; 3.603
- C-N: C[NH] + [CH2]S(C)(=O)=O; 3.738
- C-S: [CH2]NC + C[S](=O)=O; 2.814
- C-S: CNC[S](=O)=O + [CH3]; 2.871
- C-H: [CH2]NCS(C)(=O)=O + [H]; 4.008
- N-H: C[N]CS(C)(=O)=O + [H]; 4.136
- C-H: CN[CH]S(C)(=O)=O + [H]; 3.817
- C-H: [CH2]S(=O)(=O)CNC + [H]; 4.533

N=C(CC1CC1)OCC1CCC1

- C-C: N=[C]OCC1CCC1 + [CH2]C1CC1; 3.983
- C-C: [CH2]C(=N)OCC1CCC1 + [CH]1CC1; 4.045
- C-O: N=[C]CC1CC1 + [O]CC1CCC1; 4.443
- C-O: N=C([O])CC1CC1 + [CH2]C1CCC1; 3.493
- C-C: [CH2]OC(=N)CC1CC1 + [CH]1CCC1; 3.907
- N-H: [N]=C(CC1CC1)OCC1CCC1 + [H]; 4.291
- C-H: N=C([CH]C1CC1)OCC1CCC1 + [H]; 3.932
- C-H: N=C(C[C]1CC1)OCC1CCC1 + [H]; 4.622
- C-H: N=C(CC1[CH]C1)OCC1CCC1 + [H]; 4.724
- C-H: N=C(CC1CC1)O[CH]C1CCC1 + [H]; 4.210
- C-H: N=C(CC1CC1)OC[C]1CCC1 + [H]; 4.321
- C-H: N=C(CC1CC1)OCC1[CH]CC1 + [H]; 4.352
- C-H: N=C(CC1CC1)OCC1C[CH]C1 + [H]; 4.326

CC(=O)Oc1cncc(CO)c1

- C-C: [CH3] + O=[C]Oc1cncc(CO)c1; 4.083
- C-O: C[C]=O + [O]c1cncc(CO)c1; 3.345
- C-O: CC([O])=O + OCc1c[c]cnc1; 4.324
- C-C: CC(=O)Oc1c[c]cnc1 + [CH2]O; 4.338
- C-O: [CH2]c1cncc(OC(C)=O)c1 + [OH]; 3.540
- C-H: [CH2]C(=O)Oc1cncc(CO)c1 + [H]; 4.274
- C-H: CC(=O)Oc1[c]ncc(CO)c1 + [H]; 4.696
- C-H: CC(=O)Oc1cn[c]c(CO)c1 + [H]; 4.664
- C-H: CC(=O)Oc1cncc([CH]O)c1 + [H]; 3.612
- O-H: CC(=O)Oc1cncc(C[O])c1 + [H]; 4.578
- C-H: CC(=O)Oc1[c]c(CO)cnc1 + [H]; 4.940

ON=C(CCF)c1ccco1

- N-O: [OH] + [N]=C(CCF)c1ccco1; 2.777
- C-C: ON=[C]c1ccco1 + [CH2]CF; 4.209
- C-C: [CH2]C(=NO)c1ccco1 + [CH2]F; 3.451
- C-F: [CH2]CC(=NO)c1ccco1 + [F]; 4.898
- C-C: ON=[C]CCF + [c]1ccco1; 5.174
- O-H: [O]N=C(CCF)c1ccco1 + [H]; 3.639
- C-H: ON=C([CH]CF)c1ccco1 + [H]; 3.864
- C-H: ON=C(C[CH]F)c1ccco1 + [H]; 4.327
- C-H: ON=C(CCF)c1[c]cco1 + [H]; 5.203
- C-H: ON=C(CCF)c1c[c]co1 + [H]; 5.206
- C-H: ON=C(CCF)c1cc[c]o1 + [H]; 5.198

CS(=O)CC=C=O

- C-S: [CH3] + O=C=CC[S]=O; 2.404
- C-S: C[S]=O + [CH2]C=C=O; 1.880
- C-C: [CH2]S(C)=O + [CH]=C=O; 4.019
- C-H: [CH2]S(=O)CC=C=O + [H]; 4.408
- C-H: CS(=O)[CH]C=C=O + [H]; 3.811
- C-H: CS(=O)C[C]=C=O + [H]; 4.405